# Calculated conformers of Cc1c(N)cc(N(C)CP(C)C)cc1CCOP(C)C (isolated molecules, atoms numbered as in the SMILES, hydrogens last, ±0.004 eV)

conformer: shape | energy above the lowest (eV)
1: C2-C3-N4-H24 -27°; C5-C6-N7-C8 -3°; C6-N7-C9-P10 139°; N7-C9-P10-C11 -77°; C13-C14-C15-C16 107° | 0.000
2: C2-C3-N4-H24 -30°; C5-C6-N7-C8 -176°; C6-N7-C9-P10 -138°; N7-C9-P10-C11 75°; C13-C14-C15-C16 103° | 0.013
3: C2-C3-N4-H24 -161°; C5-C6-N7-C8 178°; C6-N7-C9-P10 -96°; N7-C9-P10-C11 -67°; C13-C14-C15-C16 -96° | 0.052
4: C2-C3-N4-H24 -160°; C5-C6-N7-C8 0°; C6-N7-C9-P10 135°; N7-C9-P10-C11 -177°; C13-C14-C15-C16 97° | 0.071
5: C2-C3-N4-H24 161°; C5-C6-N7-C8 -176°; C6-N7-C9-P10 95°; N7-C9-P10-C11 168°; C13-C14-C15-C16 -1° | 0.114